Proton affinities, calculated (gas phase, 298.15 K, ±0.03 eV):

NC(=O)c1ccc2cc(O)oc2c1:

| ion formed | atom | proton affinity (eV) |
| --- | --- | --- |
| NC(=[OH+])c1ccc2cc(O)oc2c1 | O | 9.439 |
| NC(=O)c1ccc2cc([OH2+])oc2c1 | O | 7.124 |

FC(F)(F)c1cccc(CCc2nncc3cnncc23)c1:

| ion formed | atom | proton affinity (eV) |
| --- | --- | --- |
| FC(F)(F)c1cccc(CCc2nncc3cn[nH+]cc23)c1 | N | 9.517 |
| FC(F)(F)c1cccc(CCc2nncc3c[nH+]ncc23)c1 | N | 9.503 |
| FC(F)(F)c1cccc(CCc2[nH+]ncc3cnncc23)c1 | N | 9.494 |
| FC(F)(F)c1cccc(CCc2n[nH+]cc3cnncc23)c1 | N | 9.458 |